# Conformers, calculated (isolated molecules, atoms numbered as in the SMILES, hydrogens last, from a machine-learned potential, ±0.004 eV)

## C=C[C@@H]1CC[C@@H](C=O)C1=O

conformer,shape,ΔE (eV)
1,C1-C2-C3-C4 -12°; C5-C6-C7-O8 -5°,0.000
2,C1-C2-C3-C4 -2°; C5-C6-C7-O8 -3°,0.015
3,C1-C2-C3-C4 -122°; C5-C6-C7-O8 -4°,0.020
4,C1-C2-C3-C4 -136°; C5-C6-C7-O8 -3°,0.046
5,C1-C2-C3-C4 121°; C5-C6-C7-O8 -5°,0.069

## C=C[C@@H]1CC[C@H](C=O)C1=O

conformer,shape,ΔE (eV)
1,C1-C2-C3-C4 -10°; C5-C6-C7-O8 5°,0.000
2,C1-C2-C3-C4 -121°; C5-C6-C7-O8 3°,0.016
3,C1-C2-C3-C4 129°; C5-C6-C7-O8 8°,0.054
4,C1-C2-C3-C4 -139°; C5-C6-C7-O8 3°,0.064
5,C1-C2-C3-C4 118°; C5-C6-C7-O8 4°,0.068

## C=C[C@@H]1CC[C@@H](CC(=O)O)C1=O

conformer,shape,ΔE (eV)
1,C1-C2-C3-C4 -12°; C5-C6-C7-C8 63°; C6-C7-C8-O9 6°; C7-C8-O10-H24 -178°,0.000
2,C1-C2-C3-C4 -122°; C5-C6-C7-C8 63°; C6-C7-C8-O9 7°; C7-C8-O10-H24 -178°,0.026
3,C1-C2-C3-C4 -11°; C5-C6-C7-C8 -71°; C6-C7-C8-O9 -8°; C7-C8-O10-H24 179°,0.029
4,C1-C2-C3-C4 -120°; C5-C6-C7-C8 -72°; C6-C7-C8-O9 -9°; C7-C8-O10-H24 179°,0.054
5,C1-C2-C3-C4 121°; C5-C6-C7-C8 63°; C6-C7-C8-O9 5°; C7-C8-O10-H24 -178°,0.069

## C=C[C@@H]1CC[C@H](CC(=O)O)C1=O

conformer,shape,ΔE (eV)
1,C1-C2-C3-C4 -3°; C5-C6-C7-C8 72°; C6-C7-C8-O9 10°; C7-C8-O10-H24 -179°,0.000
2,C1-C2-C3-C4 -129°; C5-C6-C7-C8 -63°; C6-C7-C8-O9 -1°; C7-C8-O10-H24 179°,0.011
3,C1-C2-C3-C4 -13°; C5-C6-C7-C8 73°; C6-C7-C8-O9 8°; C7-C8-O10-H24 -179°,0.030
4,C1-C2-C3-C4 -136°; C5-C6-C7-C8 72°; C6-C7-C8-O9 11°; C7-C8-O10-H24 -178°,0.036
5,C1-C2-C3-C4 -11°; C5-C6-C7-C8 -62°; C6-C7-C8-O9 -4°; C7-C8-O10-H24 178°,0.037

## C=C[C@@H]1CC[C@@H](CCO)C1=O

conformer,shape,ΔE (eV)
1,C1-C2-C3-C4 -11°; C5-C6-C7-C8 49°; C6-C7-C8-O9 48°; C7-C8-O9-H25 53°,0.000
2,C1-C2-C3-C4 -13°; C5-C6-C7-C8 -169°; C6-C7-C8-O9 -80°; C7-C8-O9-H25 54°; hydrogen bond O9-H···O11 1.87 Å,0.002
3,C1-C2-C3-C4 -12°; C5-C6-C7-C8 -67°; C6-C7-C8-O9 -58°; C7-C8-O9-H25 -66°,0.064
4,C1-C2-C3-C4 120°; C5-C6-C7-C8 -167°; C6-C7-C8-O9 -81°; C7-C8-O9-H25 50°; hydrogen bond O9-H···O11 1.87 Å,0.071
5,C1-C2-C3-C4 -1°; C5-C6-C7-C8 53°; C6-C7-C8-O9 55°; C7-C8-O9-H25 54°,0.073

## C=C[C@@H]1CC[C@H](CCO)C1=O

conformer,shape,ΔE (eV)
1,C1-C2-C3-C4 -121°; C5-C6-C7-C8 -53°; C6-C7-C8-O9 -55°; C7-C8-O9-H25 -53°,0.000
2,C1-C2-C3-C4 -12°; C5-C6-C7-C8 174°; C6-C7-C8-O9 77°; C7-C8-O9-H25 -65°; hydrogen bond O9-H···O11 1.94 Å,0.011
3,C1-C2-C3-C4 -10°; C5-C6-C7-C8 -52°; C6-C7-C8-O9 -53°; C7-C8-O9-H25 -54°,0.018
4,C1-C2-C3-C4 -136°; C5-C6-C7-C8 168°; C6-C7-C8-O9 80°; C7-C8-O9-H25 -53°; hydrogen bond O9-H···O11 1.87 Å,0.024
5,C1-C2-C3-C4 -8°; C5-C6-C7-C8 -48°; C6-C7-C8-O9 -49°; C7-C8-O9-H25 -49°,0.031